Calculated positions (Å), displacements from the relaxed shape (Å), forces (kJ/mol/Å, ±0.9) and work on the way back, half of force times distance (kJ/mol), distorted molecules. Atoms in the order of the SMILES, hydrogens last

## C=C(CO/C=C\c1ccc(F)cc1)C(F)(F)F

atom x y z dx dy dz Fx Fy Fz work
C1 -2.029 0.342 -1.037 0.101 0.090 0.046 -1268.5 -642.2 -351.3 101.0
C2 -2.409 -0.978 -1.064 0.000 0.065 -0.085 264.1 -24.6 317.9 14.3
C3 -1.429 -2.128 -0.383 0.011 -0.046 0.095 101.2 100.7 -396.2 20.6
O4 -0.091 -1.524 0.038 0.154 -0.022 0.039 -426.7 -143.9 112.1 29.1
C5 -0.310 -1.007 1.346 0.018 -0.005 0.082 -281.5 -349.4 -182.2 9.1
C6 0.492 -0.095 1.705 0.000 -0.035 -0.040 154.4 346.7 498.9 16.0
C7 1.568 0.608 1.081 0.016 -0.072 0.019 -8.4 -51.0 -252.2 0.6
C8 2.086 1.724 1.734 -0.085 -0.005 -0.020 217.2 154.6 121.9 10.8
C9 3.128 2.529 1.200 -0.042 0.033 0.027 109.9 -126.3 -258.2 7.9
C10 3.721 2.234 -0.268 0.169 0.031 -0.145 -1169.9 -689.3 889.8 174.1
F11 4.515 2.974 -0.713 -0.003 0.035 -0.013 640.3 518.2 -431.5 -10.9
C12 2.942 1.163 -0.857 -0.033 -0.010 -0.014 213.1 -16.3 -198.4 2.0
C13 1.957 0.254 -0.258 -0.020 -0.157 -0.010 488.4 982.1 492.9 84.4
C14 -3.775 -1.544 -1.431 -0.021 0.036 -0.070 147.0 120.7 246.5 8.0
F15 -4.393 -2.087 -0.328 -0.005 0.005 -0.034 62.1 -17.1 -84.6 -1.2
F16 -3.569 -2.458 -2.328 0.066 0.122 -0.078 -60.9 -131.1 -98.3 6.2
F17 -4.599 -0.632 -1.854 -0.043 0.031 0.042 -83.3 73.5 -93.5 -1.0
H18 -1.214 0.674 -0.865 -0.054 0.047 -0.073 976.0 398.7 237.0 25.6
H19 -2.913 0.872 -1.431 -0.050 -0.078 0.024 109.9 82.5 23.2 5.7
H20 -1.179 -2.765 -1.337 -0.021 -0.015 -0.048 -21.4 70.1 208.2 5.3
H21 -1.936 -2.738 0.383 -0.026 -0.053 0.078 44.1 49.6 -16.1 2.5
H22 -1.183 -1.397 2.020 -0.082 0.045 0.136 173.9 52.6 -164.1 17.1
H23 0.298 0.255 2.777 -0.026 0.058 -0.006 25.8 -42.4 -139.8 1.1
H24 1.835 1.917 2.841 -0.025 -0.030 0.074 9.4 -28.5 -188.8 6.7
H25 3.653 3.277 1.814 0.007 -0.029 0.110 -50.4 -28.2 -35.2 1.7
H26 3.344 0.987 -1.911 0.035 0.015 -0.061 -93.6 -24.4 116.3 5.4
H27 1.595 -0.531 -0.601 0.064 -0.130 0.198 -271.9 -635.5 -374.4 4.5

Sum of the work: 546.7 kJ/mol. Energy above the relaxed shape: 536.5 kJ/mol

## COC(=N)CN

atom x y z dx dy dz Fx Fy Fz work
C1 1.649 -1.558 -0.786 -0.018 0.048 -0.029 -77.0 -199.4 168.1 6.5
O2 0.692 -0.551 -0.964 -0.008 0.034 0.035 11.9 8.0 -184.0 3.1
C3 0.039 -0.137 0.105 -0.008 0.013 0.012 2.5 89.2 -0.1 -0.6
N4 0.326 -0.582 1.273 0.035 0.010 0.021 93.7 -62.7 -284.0 1.7
C5 -0.991 0.985 -0.374 -0.016 0.094 -0.079 84.4 -245.9 356.1 26.3
N6 -1.562 1.517 0.835 -0.042 -0.026 -0.050 493.4 38.5 160.2 14.9
H7 2.110 -1.899 -1.702 0.008 -0.068 0.023 -19.0 53.0 -35.0 2.3
H8 2.354 -1.213 -0.062 -0.072 0.040 0.001 78.7 13.3 23.7 2.6
H9 1.160 -2.459 -0.283 -0.030 0.028 0.049 50.9 101.3 -69.3 1.0
H10 -0.335 -0.193 1.840 0.006 -0.068 -0.059 -196.9 137.3 236.1 12.2
H11 -0.586 1.607 -1.085 -0.080 0.042 -0.069 135.5 160.8 -120.9 -2.1
H12 -1.745 0.477 -0.841 0.036 0.097 -0.019 -184.9 -146.4 -135.3 9.1
H13 -0.905 2.261 1.201 -0.007 -0.009 -0.009 -86.8 -126.7 -26.9 -1.0
H14 -2.362 1.987 0.743 0.041 0.005 0.071 -386.6 179.9 -88.6 10.6

Sum of the work: 86.7 kJ/mol. Energy above the relaxed shape: 87.1 kJ/mol

## C=C[C@H]1C[C@@H]1/C=C/NC(C)=O

atom x y z dx dy dz Fx Fy Fz work
C1 0.344 -3.451 3.021 0.000 0.024 -0.057 165.5 -276.1 524.4 18.3
C2 -0.079 -3.234 1.842 -0.051 -0.006 0.021 9.3 -70.8 -359.4 3.8
C3 -0.300 -1.949 1.277 0.045 -0.052 0.014 -272.7 413.1 -171.0 18.1
C4 -0.001 -0.613 1.988 0.001 0.015 0.003 436.9 -487.3 158.4 3.2
C5 0.781 -0.991 0.767 -0.002 0.012 0.004 14.9 -44.1 43.2 0.2
C6 0.701 -0.239 -0.490 0.052 0.026 0.019 -145.1 51.2 -97.7 4.0
C7 0.086 0.983 -0.583 -0.063 0.013 0.027 227.2 -215.9 -246.2 11.9
N8 0.034 1.674 -1.820 0.023 0.023 -0.001 8.8 -43.4 77.3 0.4
C9 -0.414 2.964 -1.887 0.101 0.049 0.007 -146.9 -101.2 -256.3 10.8
C10 -0.607 3.534 -3.329 -0.013 0.038 -0.047 241.9 -187.5 187.0 9.5
O11 -0.868 3.555 -0.955 0.031 0.037 -0.042 5.3 91.2 164.3 1.7
H12 0.478 -2.691 3.773 0.072 0.000 -0.046 -21.0 39.0 -10.2 0.5
H13 0.595 -4.481 3.492 0.007 -0.003 0.095 -44.2 159.3 -135.3 6.8
H14 -0.044 -4.007 1.078 0.050 0.050 -0.048 -40.8 -34.8 33.3 2.7
H15 -1.241 -1.761 0.650 -0.005 0.092 0.000 123.0 -87.0 81.0 4.3
H16 0.538 -0.736 2.976 0.037 -0.034 0.039 -59.0 31.4 -131.7 4.2
H17 -0.607 0.148 1.968 0.100 -0.038 0.056 -336.7 361.9 -30.9 24.6
H18 1.744 -1.417 0.946 -0.023 -0.006 -0.014 63.1 -2.2 23.9 0.9
H19 0.975 -0.802 -1.422 -0.005 -0.023 -0.015 -8.6 73.1 84.6 1.5
H20 -0.159 1.555 0.231 0.024 0.008 -0.009 -75.8 112.1 167.0 1.2
H21 0.266 1.167 -2.661 -0.046 -0.035 0.004 1.5 24.5 18.5 0.4
H22 -0.096 2.868 -4.040 -0.001 -0.020 -0.006 -19.8 76.9 -7.0 0.7
H23 -1.621 3.631 -3.501 0.022 0.026 0.051 -192.3 -1.3 -39.4 3.1
H24 -0.194 4.491 -3.168 -0.044 0.002 0.098 65.4 117.7 -77.7 5.1

Sum of the work: 138.0 kJ/mol. Energy above the relaxed shape: 136.2 kJ/mol

## COC/C=C/C=C\C=C/C(C)(C)C

atom x y z dx dy dz Fx Fy Fz work
C1 1.052 3.564 -3.955 -0.010 -0.020 -0.009 65.6 -13.7 120.5 0.7
O2 1.281 4.642 -3.065 0.033 0.016 -0.051 1.9 -33.5 128.5 3.5
C3 1.612 4.148 -1.742 0.017 0.008 -0.012 -109.3 -70.1 -102.2 0.6
C4 0.468 3.442 -1.070 0.007 0.003 -0.016 -88.1 -71.3 51.8 0.8
C5 0.508 2.154 -0.605 -0.005 -0.014 0.022 124.0 193.3 -127.2 3.1
C6 -0.565 1.541 0.040 0.031 0.027 0.002 -157.8 -234.3 86.3 5.5
C7 -0.642 0.225 0.473 -0.020 -0.018 -0.027 107.9 141.6 -35.0 1.9
C8 0.457 -0.721 0.401 -0.014 -0.016 -0.016 63.2 171.4 -56.0 1.4
C9 0.564 -1.949 0.849 0.071 0.025 -0.019 -363.3 -155.4 165.4 16.4
C10 -0.578 -2.793 1.588 0.012 -0.028 0.011 78.1 155.8 -189.1 2.8
C11 -0.040 -4.155 1.866 -0.003 0.004 -0.010 20.1 -12.3 40.4 0.3
C12 -1.787 -2.935 0.664 0.042 -0.011 -0.023 -164.3 162.0 178.1 6.4
C13 -0.947 -2.123 2.870 0.028 -0.014 -0.037 -109.3 -23.6 116.3 3.5
H14 0.239 2.913 -3.616 0.004 -0.014 0.047 6.5 10.3 -12.2 0.3
H15 1.983 2.980 -4.028 0.014 0.001 0.014 -30.2 -5.2 -24.6 0.4
H16 0.820 4.052 -4.858 -0.020 0.003 0.045 -29.8 12.2 -124.1 2.5
H17 1.867 4.986 -1.149 -0.024 -0.034 0.012 47.2 95.2 33.6 2.0
H18 2.444 3.454 -1.823 -0.016 -0.014 -0.023 32.6 -4.6 4.7 0.3
H19 -0.489 3.988 -0.901 -0.039 -0.027 0.020 85.0 -17.3 -26.2 1.7
H20 1.414 1.601 -0.773 -0.015 -0.009 0.009 30.4 -21.1 1.1 0.1
H21 -1.479 2.112 0.112 0.008 -0.006 -0.056 -7.4 20.6 19.4 0.6
H22 -1.523 -0.080 0.975 0.016 0.005 0.006 -73.2 -17.0 16.1 0.6
H23 1.379 -0.355 -0.037 0.003 -0.001 0.025 -11.2 20.8 -24.7 0.3
H24 1.400 -2.511 0.659 -0.018 0.006 -0.043 208.9 -97.9 -36.2 1.4
H25 0.238 -4.653 0.960 -0.004 0.019 0.005 18.4 -35.6 -54.7 0.5
H26 0.834 -4.065 2.492 -0.012 0.033 -0.022 33.7 -19.2 28.3 0.8
H27 -0.784 -4.749 2.375 0.001 0.014 -0.015 -15.8 -26.1 19.0 0.3
H28 -1.565 -3.396 -0.237 0.000 0.019 0.012 59.3 -80.9 -169.3 1.8
H29 -2.297 -1.951 0.445 -0.011 0.017 0.000 65.8 -96.0 17.4 1.2
H30 -2.555 -3.548 1.170 0.019 -0.009 -0.027 25.1 12.4 -12.9 -0.4
H31 -1.702 -2.739 3.417 0.011 -0.014 -0.006 53.2 24.9 -25.3 -0.2
H32 -1.406 -1.147 2.782 -0.007 -0.030 0.013 -0.7 21.4 -34.1 0.5
H33 -0.089 -1.996 3.510 0.012 0.016 -0.042 33.5 -7.0 26.8 0.4

Sum of the work: 62.1 kJ/mol. Energy above the relaxed shape: 62.1 kJ/mol